Conformers, computed (isolated molecules, atoms numbered as in the SMILES, hydrogens last, from a machine-learned potential, ±0.4 kJ/mol):

NC[C@H]1C[C@@H]1/C=C\c1ccc(F)cc1

conformer: shape, energy above the lowest (kJ/mol)
- 1: H15-N1-C2-C3 -62°; N1-C2-C3-C4 -148°; C4-C5-C6-C7 164°; C6-C7-C8-C9 36°, 0.0
- 2: H15-N1-C2-C3 -62°; N1-C2-C3-C4 -151°; C4-C5-C6-C7 137°; C6-C7-C8-C9 -41°, 2.7
- 3: H15-N1-C2-C3 55°; N1-C2-C3-C4 -153°; C4-C5-C6-C7 150°; C6-C7-C8-C9 -138°, 3.8
- 4: H15-N1-C2-C3 52°; N1-C2-C3-C4 -156°; C4-C5-C6-C7 -149°; C6-C7-C8-C9 130°, 10.6

NS(=O)(=O)CN(c1ccnc(O)n1)[C@H]1CCO[C@H]1S(N)(=O)=O

- 1: H23-N1-S2-O3 43°; N1-S2-C5-N6 114°; S2-C5-N6-C7 -78°; C5-N6-C7-C8 -176°; N10-C11-O12-H29 0°, 0.0
- 2: H23-N1-S2-O3 -2°; N1-S2-C5-N6 -175°; S2-C5-N6-C7 -96°; C5-N6-C7-C8 18°; N10-C11-O12-H29 0°, 0.7
- 3: H23-N1-S2-O3 -44°; N1-S2-C5-N6 56°; S2-C5-N6-C7 -96°; C5-N6-C7-C8 5°; N10-C11-O12-H29 180°, 12.4
- 4: H23-N1-S2-O3 140°; N1-S2-C5-N6 165°; S2-C5-N6-C7 -86°; C5-N6-C7-C8 164°; N10-C11-O12-H29 -1°, 17.4
- 5: H23-N1-S2-O3 7°; N1-S2-C5-N6 -62°; S2-C5-N6-C7 -84°; C5-N6-C7-C8 4°; N10-C11-O12-H29 179°, 26.6